Reaction energies (calculated, isolated molecules, 298.15 K, machine-learned potential, ±0.6 kcal/mol):

reaction: type, ΔH (kcal/mol), Gibbs energy of reaction (kcal/mol)
O=S(=O)(CBr)NCCl + Cl (hydrogen chloride) ⇌ O=S(=O)(CCl)NCCl + Br (hydrogen bromide): exchange of bromine for chlorine, 2.5, 2.3
O=S(=O)(CBr)NCCl + ClCl (chlorine) ⇌ O=S(=O)(CBr)NC(Cl)Cl + Cl (hydrogen chloride): chlorination of a saturated carbon, -24.1, -23.3
O=S(=O)(CBr)NCCl + O (water) ⇌ O=S(=O)(CBr)NCO + Cl (hydrogen chloride): exchange of chlorine for hydroxyl, 1.9, 2.3
O=S(=O)(CBr)NCCl + ClCl (chlorine) ⇌ O=S(=O)(NCCl)C(Cl)Br + Cl (hydrogen chloride): chlorination of a saturated carbon, -21.3, -20.6
O=S(=O)(CBr)NCCl + N (ammonia) ⇌ NCS(=O)(=O)NCCl + Br (hydrogen bromide): exchange of bromine for amino, -1.5, -1.1